**Reaction enthalpies from bond strengths, computed (isolated molecules, 298.15 K, bond dissociation enthalpies in kcal/mol, from a machine-learned potential, ±0.6 kcal/mol)**

CC(CCC=O)c1ccccc1 + Br (hydrogen bromide) -> CC(Br)CCC=O + c1ccccc1 (benzene): ΔH 4.2 kcal/mol
  broken: C-C in CC(CCC=O)c1ccccc1 101.9, Br-H in Br (hydrogen bromide) 87.2
  formed: C-Br in CC(Br)CCC=O 72.3, C-H in c1ccccc1 (benzene) 112.6

COC(=O)c1cccc(CCC(F)(F)F)c1 + Cl (hydrogen chloride) -> COC(=O)c1cccc(Cl)c1 + CCC(F)(F)F: ΔH 7.1 kcal/mol
  broken: C-C in COC(=O)c1cccc(CCC(F)(F)F)c1 103.7, Cl-H in Cl (hydrogen chloride) 103.0
  formed: C-Cl in COC(=O)c1cccc(Cl)c1 96.7, C-H in CCC(F)(F)F 102.9

CP(C)c1c(N(N)CO)cc(F)c2nncnc12 + ClCl (chlorine) -> CP(C)c1c(N(N)CO)c(Cl)c(F)c2nncnc12 + Cl (hydrogen chloride): ΔH -20.1 kcal/mol
  broken: C-H in CP(C)c1c(N(N)CO)cc(F)c2nncnc12 115.3, Cl-Cl in ClCl (chlorine) 57.8
  formed: C-Cl in CP(C)c1c(N(N)CO)c(Cl)c(F)c2nncnc12 90.2, H-Cl in Cl (hydrogen chloride) 103.0